Computed reaction energies (isolated molecules, 298.15 K, ±0.02 eV)

| reaction | type | reaction enthalpy (eV) | ΔG (eV) |
| --- | --- | --- | --- |
| C#CCNCC(C)C + ClCl (chlorine) -> C#CC(Cl)NCC(C)C + Cl (hydrogen chloride) | chlorination of a saturated carbon | -1.360 | -1.328 |
| C#CCNCC(C)C + [H][H] (hydrogen) -> C=CCNCC(C)C | hydrogenation of the C#C bond to C=C | -1.766 | -1.389 |
| C#CCNCC(C)C + C (methane) -> C#CCNCC + CCC (propane) | exchange of groups with methane | 0.185 | 0.104 |
| C#CCNCC(C)C + ClCl (chlorine) -> C#CCNC(Cl)C(C)C + Cl (hydrogen chloride) | chlorination of a saturated carbon | -1.539 | -1.506 |
| CC#CC(O)C(O)C=O + CN (methylamine) -> CC#CC(O)C(O)C=NC + O (water) | imine formation with methylamine | -0.283 | -0.223 |
| CC#CC(O)C(O)C=O + ClCl (chlorine) -> O=CC(O)C(O)C#CCCl + Cl (hydrogen chloride) | chlorination of a saturated carbon | -1.005 | -0.960 |
| CC#CC(O)C(O)C=O + OO (hydrogen peroxide) -> CC#CC(O)C(O)C(=O)O + O (water) | oxidation of the C(=O)-H group with hydrogen peroxide | -3.788 | -3.734 |
| CC#CC(O)C(O)C=O + [H][H] (hydrogen) -> CC=CC(O)C(O)C=O | hydrogenation of the C#C bond to C=C | -1.776 | -1.349 |
| Oc1coc(Br)n1 + O[N+](=O)[O-] (nitric acid) -> O=[N+]([O-])c1oc(Br)nc1O + O (water) | nitration of the aromatic ring with nitric acid | -1.114 | -1.035 |
| Oc1coc(Br)n1 + Cl (hydrogen chloride) -> Oc1coc(Cl)n1 + Br (hydrogen bromide) | exchange of bromine for chlorine | 0.019 | 0.019 |
| Oc1coc(Br)n1 + ClCl (chlorine) -> Oc1nc(Br)oc1Cl + Cl (hydrogen chloride) | chlorination of the aromatic ring | -1.035 | -1.022 |
| FC(F)C=CCl + ClCl (chlorine) -> FC(F)(Cl)C=CCl + Cl (hydrogen chloride) | chlorination of a saturated carbon | -1.256 | -1.220 |
| FC(F)C=CCl + Br (hydrogen bromide) -> FC(F)CC(Cl)Br | addition of hydrogen bromide to the C=C bond | -0.708 | -0.233 |
| FC(F)C=CCl + O (water) -> OC(Cl)CC(F)F | addition of water to the C=C bond | -0.725 | -0.229 |
| FC(F)C=CCl + Cl (hydrogen chloride) -> FC(F)C(Cl)CCl | addition of hydrogen chloride to the C=C bond | -0.621 | -0.142 |
| CC1CCCCC1 (methylcyclohexane) + ClCl (chlorine) -> CC1CCC(Cl)CC1 + Cl (hydrogen chloride) | chlorination of a saturated carbon | -1.411 | -1.389 |
| CC1CCCCC1 (methylcyclohexane) + ClCl (chlorine) -> CC1CCCC(Cl)C1 + Cl (hydrogen chloride) | chlorination of a saturated carbon | -1.411 | -1.389 |
| O=C(O)OCCl + CO (methanol) -> COC(=O)OCCl + O (water) | esterification with methanol | -0.220 | -0.174 |
| O=C(O)OCCl + ClCl (chlorine) -> O=C(O)OC(Cl)Cl + Cl (hydrogen chloride) | chlorination of a saturated carbon | -1.063 | -1.042 |
| O=C(O)OCCl + CN (methylamine) -> CNC(=O)OCCl + O (water) | condensation of the acid with methylamine | -0.377 | -0.365 |
| O=C(O)OCCl + O (water) -> O=C(O)OCO + Cl (hydrogen chloride) | exchange of chlorine for hydroxyl | -0.141 | -0.093 |
| CC(=O)CC(=O)CC#N + [H][H] (hydrogen) -> CC(O)CC(=O)CC#N | hydrogenation of the C=O bond | -0.674 | -0.276 |
| CC(=O)CC(=O)CC#N + C (methane) -> CC (ethane) + N#CCC(=O)CC=O | exchange of groups with methane | 0.492 | 0.459 |
| CC(=O)CC(=O)CC#N + NO (hydroxylamine) -> CC(CC(=O)CC#N)=NO + O (water) | oxime formation | -0.453 | -0.400 |
| CC(=O)CC(=O)CC#N + C#N (hydrogen cyanide) -> CC(O)(C#N)CC(=O)CC#N | addition of hydrogen cyanide to the carbonyl group | -0.467 | 0.051 |
| N#CC(=O)C(=O)[SiH3] + NO (hydroxylamine) -> N#CC(=O)C([SiH3])=NO + O (water) | oxime formation | -0.763 | -0.677 |
| N#CC(=O)C(=O)[SiH3] + NO (hydroxylamine) -> N#CC(=NO)C(=O)[SiH3] + O (water) | oxime formation | -0.841 | -0.759 |
| N#CC(=O)C(=O)[SiH3] + O (water) -> NC(=O)C(=O)C(=O)[SiH3] | addition of water to the C≡N bond | -1.010 | -0.492 |
| N#CC(=O)C(=O)[SiH3] + CO (methanol) -> COC(O)(C#N)C(=O)[SiH3] | addition of methanol to the carbonyl group | -0.761 | -0.191 |